Conformers (calculated, gas phase, atoms numbered as in the SMILES, hydrogens last, ±0.1 kcal/mol)

C(=C\[C@H]1OC[C@H]2CCCN[C@@H]2S1)/[C@H]1CCCNCC1

| conformer | shape | energy above the lowest (kcal/mol) |
| --- | --- | --- |
| 1 | C1-C2-C3-O4 -139°; C2-C1-C13-C14 117°; C2 on C3 axial; C7 on C6 equatorial; N10 on C11 equatorial; C5 on C6 equatorial; S12 on C11 equatorial | 0.00 |
| 2 | C1-C2-C3-O4 -142°; C2-C1-C13-C14 2°; C2 on C3 axial; C7 on C6 equatorial; N10 on C11 equatorial; C5 on C6 equatorial; S12 on C11 equatorial | 1.12 |
| 3 | C1-C2-C3-O4 -139°; C2-C1-C13-C14 7°; C2 on C3 axial; C7 on C6 equatorial; N10 on C11 equatorial; C5 on C6 equatorial; S12 on C11 equatorial | 1.13 |
| 4 | C1-C2-C3-O4 23°; C2-C1-C13-C14 -117°; C2 on C3 axial; C7 on C6 equatorial; N10 on C11 equatorial; C5 on C6 equatorial; S12 on C11 equatorial | 2.36 |
| 5 | C1-C2-C3-O4 107°; C2-C1-C13-C14 -119°; C2 on C3 axial; C7 on C6 equatorial; N10 on C11 equatorial; C5 on C6 equatorial; S12 on C11 equatorial | 2.47 |

CSCCCO[N+](=O)[O-]

| conformer | shape | energy above the lowest (kcal/mol) |
| --- | --- | --- |
| 1 | C1-S2-C3-C4 70°; S2-C3-C4-C5 61°; C3-C4-C5-O6 62°; C4-C5-O6-N7 -178°; C5-O6-N7-O8 -3° | 0.00 |
| 2 | C1-S2-C3-C4 72°; S2-C3-C4-C5 63°; C3-C4-C5-O6 59°; C4-C5-O6-N7 79°; C5-O6-N7-O8 4° | 0.16 |
| 3 | C1-S2-C3-C4 95°; S2-C3-C4-C5 -60°; C3-C4-C5-O6 -62°; C4-C5-O6-N7 175°; C5-O6-N7-O8 -179° | 0.32 |
| 4 | C1-S2-C3-C4 178°; S2-C3-C4-C5 -63°; C3-C4-C5-O6 -62°; C4-C5-O6-N7 177°; C5-O6-N7-O8 2° | 0.41 |
| 5 | C1-S2-C3-C4 70°; S2-C3-C4-C5 63°; C3-C4-C5-O6 178°; C4-C5-O6-N7 -180°; C5-O6-N7-O8 0° | 0.68 |

18
CSCCCO[N+](=O)[O-] conformer 1, 0.00 kcal/mol
C -1.93 2.17 -0.25
S -0.19 1.92 -0.65
C 0.34 1.03 0.82
C -0.21 -0.39 0.95
C 0.19 -1.30 -0.18
O 1.63 -1.38 -0.12
N 2.19 -2.16 -1.14
O 1.43 -2.70 -1.90
O 3.38 -2.19 -1.10
H -2.02 2.69 0.70
H -2.48 1.24 -0.22
H -2.34 2.80 -1.04
H 0.07 1.62 1.70
H 1.43 1.01 0.77
H 0.13 -0.82 1.89
H -1.30 -0.36 0.98
H -0.10 -0.89 -1.15
H -0.24 -2.29 -0.07

18
CSCCCO[N+](=O)[O-] conformer 2, 0.16 kcal/mol
C -2.19 0.94 -1.86
S -1.86 -0.62 -1.02
C -0.06 -0.60 -1.01
C 0.57 0.42 -0.06
C 0.24 0.15 1.39
O 0.69 -1.15 1.82
N 2.07 -1.21 2.10
O 2.70 -0.19 2.04
O 2.43 -2.32 2.38
H -1.71 0.95 -2.84
H -1.85 1.80 -1.28
H -3.26 1.01 -1.99
H 0.24 -1.61 -0.73
H 0.29 -0.42 -2.03
H 1.65 0.42 -0.20
H 0.22 1.43 -0.30
H -0.83 0.08 1.54
H 0.66 0.91 2.05

18
CSCCCO[N+](=O)[O-] conformer 3, 0.32 kcal/mol
C -0.89 -1.91 0.78
S -2.15 -0.73 0.24
C -1.38 0.85 0.67
C -0.62 1.51 -0.47
C 0.52 0.68 -1.02
O 1.43 0.50 0.08
N 2.50 -0.35 -0.22
O 3.25 -0.50 0.70
O 2.54 -0.82 -1.33
H -1.35 -2.89 0.71
H -0.01 -1.89 0.15
H -0.62 -1.72 1.82
H -2.19 1.50 0.99
H -0.73 0.68 1.53
H -0.23 2.48 -0.13
H -1.30 1.71 -1.29
H 0.16 -0.29 -1.37
H 1.03 1.19 -1.84

18
CSCCCO[N+](=O)[O-] conformer 4, 0.41 kcal/mol
C 0.59 -2.95 -0.85
S -0.60 -1.60 -0.82
C -0.14 -0.88 0.78
C -0.98 0.36 1.07
C -0.77 1.49 0.08
O 0.62 1.86 0.22
N 1.01 2.85 -0.68
O 0.17 3.31 -1.41
O 2.18 3.13 -0.59
H 0.42 -3.63 -0.02
H 1.61 -2.57 -0.81
H 0.44 -3.48 -1.78
H -0.31 -1.62 1.56
H 0.92 -0.62 0.76
H -2.04 0.10 1.04
H -0.76 0.72 2.07
H -1.40 2.35 0.32
H -0.96 1.18 -0.94

CS(=O)(=O)COC(=N)Cc1ccc(C#N)cc1

| conformer | shape | energy above the lowest (kcal/mol) |
| --- | --- | --- |
| 1 | C1-S2-C5-O6 69°; S2-C5-O6-C7 -99°; C5-O6-C7-N8 -7°; O6-C7-C9-C10 -82°; C7-C9-C10-C11 68° | 0.00 |
| 2 | C1-S2-C5-O6 113°; S2-C5-O6-C7 -77°; C5-O6-C7-N8 -7°; O6-C7-C9-C10 -178°; C7-C9-C10-C11 -94° | 0.28 |
| 3 | C1-S2-C5-O6 -57°; S2-C5-O6-C7 -98°; C5-O6-C7-N8 -13°; O6-C7-C9-C10 -55°; C7-C9-C10-C11 127° | 0.30 |
| 4 | C1-S2-C5-O6 -59°; S2-C5-O6-C7 -169°; C5-O6-C7-N8 -3°; O6-C7-C9-C10 -178°; C7-C9-C10-C11 -88° | 1.55 |

C#CN(C(=O)c1cc[nH]c1)[C@]12NC[C@H]3CCNCC[C@H]3[C@@H]1NCS2

| conformer | shape | energy above the lowest (kcal/mol) |
| --- | --- | --- |
| 1 | C2-N3-C4-O5 -160°; N3-C4-C6-C7 -165°; C2-N3-C11-N12 -50°; N3 on C11 axial; S24 on C11 equatorial; C15 on C14 axial; C19 on C20 equatorial; N22 on C21 equatorial; hydrogen bond N22-H···O5 1.89 Å | 0.00 |
| 2 | C2-N3-C4-O5 173°; N3-C4-C6-C7 -34°; C2-N3-C11-N12 -41°; N3 on C11 axial; S24 on C11 equatorial; C15 on C14 axial; C19 on C20 equatorial; N22 on C21 equatorial; hydrogen bond N22-H···O5 1.91 Å | 0.81 |
| 3 | C2-N3-C4-O5 149°; N3-C4-C6-C7 -21°; C2-N3-C11-N12 153°; hydrogen bond N12-H···O5 2.05 Å | 1.40 |
| 4 | C2-N3-C4-O5 165°; N3-C4-C6-C7 161°; C2-N3-C11-N12 -14°; hydrogen bond N22-H···O5 1.91 Å | 2.92 |